**Conformers, computed (gas phase, atoms numbered as in the SMILES, hydrogens last, from a machine-learned potential, ±0.004 eV)**

CSCBOC(F)(F)F:

| conformer | shape | relative energy (eV) |
| --- | --- | --- |
| 1 | C1-S2-C3-B4 -89°; S2-C3-B4-O5 95°; C3-B4-O5-C6 -172°; B4-O5-C6-F7 -61° | 0.000 |
| 2 | C1-S2-C3-B4 92°; S2-C3-B4-O5 99°; C3-B4-O5-C6 -172°; B4-O5-C6-F7 59° | 0.028 |
| 3 | C1-S2-C3-B4 -179°; S2-C3-B4-O5 1°; C3-B4-O5-C6 180°; B4-O5-C6-F7 179° | 0.124 |
| 4 | C1-S2-C3-B4 77°; S2-C3-B4-O5 -110°; C3-B4-O5-C6 -15°; B4-O5-C6-F7 -174° | 0.138 |

C[Si](C)(C)BC[Si](C)(C)C:

| conformer | shape | relative energy (eV) |
| --- | --- | --- |
| 1 | C1-Si2-B5-C6 -121°; Si2-B5-C6-Si7 -95°; B5-C6-Si7-C8 -52° | 0.000 |
| 2 | C1-Si2-B5-C6 5°; Si2-B5-C6-Si7 92°; B5-C6-Si7-C8 48° | 0.000 |
| 3 | C1-Si2-B5-C6 1°; Si2-B5-C6-Si7 -97°; B5-C6-Si7-C8 -59° | 0.001 |
| 4 | C1-Si2-B5-C6 -5°; Si2-B5-C6-Si7 100°; B5-C6-Si7-C8 -53° | 0.003 |
| 5 | C1-Si2-B5-C6 -100°; Si2-B5-C6-Si7 89°; B5-C6-Si7-C8 159° | 0.068 |

C[Si](C)(C)CBC(F)(F)F:

| conformer | shape | relative energy (eV) |
| --- | --- | --- |
| 1 | C1-Si2-C5-B6 -176°; Si2-C5-B6-C7 92°; C5-B6-C7-F8 -1° | 0.000 |
| 2 | C1-Si2-C5-B6 -58°; Si2-C5-B6-C7 -90°; C5-B6-C7-F8 -3° | 0.000 |

C[Si](C)(C)CBC(N)=O:

| conformer | shape | relative energy (eV) |
| --- | --- | --- |
| 1 | C1-Si2-C5-B6 159°; Si2-C5-B6-C7 81°; C5-B6-C7-N8 92°; B6-C7-N8-H22 4° | 0.000 |
| 2 | C1-Si2-C5-B6 -52°; Si2-C5-B6-C7 89°; C5-B6-C7-N8 -174°; B6-C7-N8-H22 -4° | 0.025 |
| 3 | C1-Si2-C5-B6 -155°; Si2-C5-B6-C7 -86°; C5-B6-C7-N8 -177°; B6-C7-N8-H22 179° | 0.040 |

C[Si](C)(C)CBCCO:

| conformer | shape | relative energy (eV) |
| --- | --- | --- |
| 1 | C1-Si2-C5-B6 -70°; Si2-C5-B6-C7 90°; C5-B6-C7-C8 -141°; B6-C7-C8-O9 59°; C7-C8-O9-H26 -179° | 0.000 |
| 2 | C1-Si2-C5-B6 100°; Si2-C5-B6-C7 100°; C5-B6-C7-C8 4°; B6-C7-C8-O9 -65°; C7-C8-O9-H26 -176° | 0.038 |
| 3 | C1-Si2-C5-B6 -172°; Si2-C5-B6-C7 -95°; C5-B6-C7-C8 145°; B6-C7-C8-O9 -61°; C7-C8-O9-H26 -73° | 0.055 |
| 4 | C1-Si2-C5-B6 -176°; Si2-C5-B6-C7 94°; C5-B6-C7-C8 -154°; B6-C7-C8-O9 -177°; C7-C8-O9-H26 -180° | 0.066 |
| 5 | C1-Si2-C5-B6 -57°; Si2-C5-B6-C7 93°; C5-B6-C7-C8 -150°; B6-C7-C8-O9 -180°; C7-C8-O9-H26 55° | 0.070 |

C[Si](C)(C)CB[SiH3]:

| conformer | shape | relative energy (eV) |
| --- | --- | --- |
| 1 | C1-Si2-C5-B6 59°; Si2-C5-B6-Si7 -91° | 0.000 |
| 2 | C1-Si2-C5-B6 58°; Si2-C5-B6-Si7 89° | 0.000 |
| 3 | C1-Si2-C5-B6 69°; Si2-C5-B6-Si7 93° | 0.003 |